**Computed conformers (isolated molecules, atoms numbered as in the SMILES, hydrogens last, ±0.4 kJ/mol)**

CNC(=O)COc1ccccc1

conformer,shape,energy above the lowest (kJ/mol)
1,C1-N2-C3-O4 1°; N2-C3-C5-O6 17°; C3-C5-O6-C7 79°; C5-O6-C7-C8 -9°,0.00
2,C1-N2-C3-O4 -1°; N2-C3-C5-O6 -5°; C3-C5-O6-C7 -179°; C5-O6-C7-C8 177°,0.65
3,C1-N2-C3-O4 -177°; N2-C3-C5-O6 42°; C3-C5-O6-C7 66°; C5-O6-C7-C8 -178°,19.36
4,C1-N2-C3-O4 0°; N2-C3-C5-O6 -165°; C3-C5-O6-C7 72°; C5-O6-C7-C8 1°,20.76

N#CC1CCN(Cc2ccccc2)CC1

conformer,shape,energy above the lowest (kJ/mol)
1,C5-N6-C7-C8 170°; N6-C7-C8-C9 126°; C2 on C3 equatorial; C7 on N6 equatorial,0.00
2,C5-N6-C7-C8 64°; N6-C7-C8-C9 89°; C2 on C3 equatorial; C7 on N6 equatorial,4.36
3,C5-N6-C7-C8 64°; N6-C7-C8-C9 55°; C2 on C3 equatorial; C7 on N6 axial,12.12
4,C5-N6-C7-C8 -69°; N6-C7-C8-C9 90°; C2 on C3 equatorial; C7 on N6 axial,22.36

CC#C/C=C/C=N/C

conformer,shape,energy above the lowest (kJ/mol)
1,C4-C5-C6-N7 -180°,0.00
2,C4-C5-C6-N7 0°,10.02

CC#C/C=C/C=N\C

conformer,shape,energy above the lowest (kJ/mol)
1,C4-C5-C6-N7 180°,0.00
2,C4-C5-C6-N7 40°,14.87